Electron affinities of radicals, calculated (gas phase, 298.15 K, machine-learned potential, ±0.6 kcal/mol):

radical	anion	electron affinity (kcal/mol)
CSC1CCC[C](C(N)=O)C1	CSC1CCC[C-](C(N)=O)C1	34.7
[CH2]C(=O)NC1C(=O)NC1c1ccc(Cl)cc1	[CH2-]C(=O)NC1C(=O)NC1c1ccc(Cl)cc1	49.2
CC(=O)N[C]1C(=O)NC1c1ccc(Cl)cc1	CC(=O)N[C-]1C(=O)NC1c1ccc(Cl)cc1	50.5
CSC1CCCC(C([NH])=O)C1	CSC1CCCC(C([NH-])=O)C1	68.9
CC(=O)[N]C1C(=O)NC1c1ccc(Cl)cc1	CC(=O)[N-]C1C(=O)NC1c1ccc(Cl)cc1	76.3
CC(C)(C)CC(C)(C)C([O])=O	CC(C)(C)CC(C)(C)C(=O)[O-]	80.0
CC(=O)NC1C(=O)[N]C1c1ccc(Cl)cc1	CC(=O)NC1C(=O)[N-]C1c1ccc(Cl)cc1	81.8